**Calculated conformers (isolated molecules, atoms numbered as in the SMILES, hydrogens last, from a machine-learned potential, ±0.4 kJ/mol)**

O=C(Cc1cccc(Cl)c1)[C@@H]1NC[C@H]2CCO[C@@H]21

conformer  shape                                                                                    energy above the lowest (kJ/mol)
1          O1-C2-C3-C4 44°; C2-C3-C4-C5 -78°; O1-C2-C11-N12 6°; hydrogen bond N12-H···O1 2.24 Å     0.00
2          O1-C2-C3-C4 -113°; C2-C3-C4-C5 67°; O1-C2-C11-N12 7°; hydrogen bond N12-H···O1 2.22 Å    1.62
3          O1-C2-C3-C4 38°; C2-C3-C4-C5 101°; O1-C2-C11-N12 8°; hydrogen bond N12-H···O1 2.25 Å     2.00
4          O1-C2-C3-C4 -97°; C2-C3-C4-C5 -109°; O1-C2-C11-N12 10°; hydrogen bond N12-H···O1 2.25 Å  2.26
5          O1-C2-C3-C4 65°; C2-C3-C4-C5 124°; O1-C2-C11-N12 -1°                                     2.67

Nc1ccc(CC(=O)[C@@H](O)C(F)F)cc1

conformer  shape                                                                                                                         energy above the lowest (kJ/mol)
1          H16-N1-C2-C3 -26°; C4-C5-C6-C7 -68°; C5-C6-C7-O8 109°; C6-C7-C9-O10 174°; C7-C9-O10-H23 5°; hydrogen bond O10-H···O8 1.96 Å   0.00
2          H16-N1-C2-C3 -157°; C4-C5-C6-C7 112°; C5-C6-C7-O8 110°; C6-C7-C9-O10 174°; C7-C9-O10-H23 5°; hydrogen bond O10-H···O8 1.96 Å  0.03
3          H16-N1-C2-C3 26°; C4-C5-C6-C7 108°; C5-C6-C7-O8 117°; C6-C7-C9-O10 168°; C7-C9-O10-H23 8°; hydrogen bond O10-H···O8 1.96 Å    6.00
4          H16-N1-C2-C3 -156°; C4-C5-C6-C7 99°; C5-C6-C7-O8 18°; C6-C7-C9-O10 180°; C7-C9-O10-H23 3°; hydrogen bond O10-H···O8 1.96 Å    6.76

Nc1nc(C(=O)N[C@@H]2OCCCC[C@@H]2B(O)O)n[nH]1

conformer  shape                                                                                                                            energy above the lowest (kJ/mol)
1          H20-N1-C2-N3 141°; N3-C4-C5-O6 -1°; C4-C5-N7-C8 168°; C5-N7-C8-O9 -158°; C13-C14-B15-O16 -174°                                   0.00
2          H20-N1-C2-N3 141°; N3-C4-C5-O6 179°; C4-C5-N7-C8 173°; C5-N7-C8-O9 -83°; C13-C14-B15-O16 3°; hydrogen bond N7-H···O17 2.17 Å     7.61
3          H20-N1-C2-N3 -14°; N3-C4-C5-O6 178°; C4-C5-N7-C8 174°; C5-N7-C8-O9 -88°; C13-C14-B15-O16 -120°; hydrogen bond N7-H···O16 2.11 Å  8.35
4          H20-N1-C2-N3 -11°; N3-C4-C5-O6 -8°; C4-C5-N7-C8 170°; C5-N7-C8-O9 -81°; C13-C14-B15-O16 4°; hydrogen bond N7-H···O17 2.14 Å      9.64
5          H20-N1-C2-N3 -138°; N3-C4-C5-O6 -4°; C4-C5-N7-C8 173°; C5-N7-C8-O9 -81°; C13-C14-B15-O16 35°; hydrogen bond N7-H···O17 2.04 Å    16.77

Nc1nc(C(=O)N[C@@H]2OCCCC[C@H]2B(O)O)n[nH]1

conformer  shape                                                                                                                           energy above the lowest (kJ/mol)
1          H20-N1-C2-N3 143°; N3-C4-C5-O6 -177°; C4-C5-N7-C8 -166°; C5-N7-C8-O9 76°; C13-C14-B15-O16 156°; hydrogen bond N7-H···N3 2.21 Å  0.00
2          H20-N1-C2-N3 -141°; N3-C4-C5-O6 179°; C4-C5-N7-C8 177°; C5-N7-C8-O9 177°; C13-C14-B15-O16 75°                                   12.26
3          H20-N1-C2-N3 140°; N3-C4-C5-O6 -3°; C4-C5-N7-C8 180°; C5-N7-C8-O9 -162°; C13-C14-B15-O16 26°                                    15.96
4          H20-N1-C2-N3 -140°; N3-C4-C5-O6 -7°; C4-C5-N7-C8 168°; C5-N7-C8-O9 -75°; C13-C14-B15-O16 74°                                    16.12
5          H20-N1-C2-N3 -140°; N3-C4-C5-O6 -7°; C4-C5-N7-C8 166°; C5-N7-C8-O9 -85°; C13-C14-B15-O16 55°                                    26.20